Calculated enthalpies of homolysis of C=CC=NCO (gas phase, 298.15 K, from a machine-learned potential, ±1.8 kJ/mol):

bond: radicals formed | enthalpy of homolysis (kJ/mol)
- C-C: vinyl radical, [CH]=C + [CH]=NCO | 437.8
- C-N: C=CC=[N] + [CH2]O | 318.2
- C-O: [CH2]N=CC=C + hydroxyl radical, [OH] | 332.3
- C-H: [CH]=CC=NCO + hydrogen atom, [H] | 470.8
- C-H: C=[C]C=NCO + hydrogen atom, [H] | 468.1
- C-H: C=C[C]=NCO + hydrogen atom, [H] | 412.2
- C-H: C=CC=N[CH]O + hydrogen atom, [H] | 296.2
- O-H: C=CC=NC[O] + hydrogen atom, [H] | 435.0